**Deprotonation enthalpies, calculated (isolated molecules, 298.15 K, machine-learned potential, ±2 kJ/mol)**

COCCC(CC(N)=O)NC(C)=O

ion formed	atom	deprotonation enthalpy (kJ/mol)
COCCC(CC(N)=O)[N-]C(C)=O	N	1442.4
COCCC(CC([NH-])=O)NC(C)=O	N	1455.6
COCCC([CH-]C(N)=O)NC(C)=O	C	1513.4
[CH2-]C(=O)NC(CCOC)CC(N)=O	C	1519.9

Oc1c(Cl)ncnc1OCC(O)Br

ion formed	atom	deprotonation enthalpy (kJ/mol)
[O-]c1c(Cl)ncnc1OCC(O)Br	O	1355.2

O=C1OCCC1Br

ion formed	atom	deprotonation enthalpy (kJ/mol)
O=C1OCC[C-]1Br	C	1501.3